**Conformers (calculated, gas phase, atoms numbered as in the SMILES, hydrogens last, from a machine-learned potential, ±0.4 kJ/mol)**

COC[C@H](c1nnns1)[C@]1(NO)CCC[C@H]2CCO[C@]21OC

conformer: shape, energy above the lowest (kJ/mol)
1: C1-O2-C3-C4 176°; O2-C3-C4-C5 -66°; C3-C4-C5-N6 -83°; C3-C4-C10-N11 155°; C4-C10-N11-O12 36°; C4 on C10 equatorial; N11 on C10 axial; C17 on C16 axial; O19 on C20 equatorial; O21 on C20 axial; hydrogen bond O12-H···O19 1.90 Å, 0.0
2: C1-O2-C3-C4 -171°; O2-C3-C4-C5 -163°; C3-C4-C5-N6 103°; C3-C4-C10-N11 -71°; C4-C10-N11-O12 -58°; hydrogen bond N11-H···O2 2.07 Å, 6.0
3: C1-O2-C3-C4 178°; O2-C3-C4-C5 -167°; C3-C4-C5-N6 -36°; C3-C4-C10-N11 161°; C4-C10-N11-O12 -90°; C4 on C10 axial; N11 on C10 equatorial; C17 on C16 equatorial; O19 on C20 axial; O21 on C20 equatorial; hydrogen bond N11-H···O19 1.95 Å, 14.2
4: C1-O2-C3-C4 -172°; O2-C3-C4-C5 -169°; C3-C4-C5-N6 -31°; C3-C4-C10-N11 -64°; C4-C10-N11-O12 -58°; hydrogen bond N11-H···O2 1.98 Å, 16.3
5: C1-O2-C3-C4 178°; O2-C3-C4-C5 -63°; C3-C4-C5-N6 143°; C3-C4-C10-N11 172°; C4-C10-N11-O12 57°; hydrogen bond O12-H···N6 2.08 Å, 16.5

COC[C@H](c1nnns1)[C@]1(NO)CCC[C@H]2CCO[C@@]21OC

1: C1-O2-C3-C4 -173°; O2-C3-C4-C5 -138°; C3-C4-C5-N6 144°; C3-C4-C10-N11 -39°; C4-C10-N11-O12 -68°; C4 on C10 axial; N11 on C10 equatorial; C17 on C16 equatorial; O19 on C20 equatorial; O21 on C20 axial; hydrogen bond O12-H···O2 1.88 Å, 0.0
2: C1-O2-C3-C4 175°; O2-C3-C4-C5 -77°; C3-C4-C5-N6 -65°; C3-C4-C10-N11 -58°; C4-C10-N11-O12 -67°, 4.9
3: C1-O2-C3-C4 173°; O2-C3-C4-C5 -69°; C3-C4-C5-N6 -90°; C3-C4-C10-N11 59°; C4-C10-N11-O12 -169°; hydrogen bond N11-H···N6 2.16 Å; hydrogen bond O12-H···O21 1.92 Å, 10.4
4: C1-O2-C3-C4 -171°; O2-C3-C4-C5 75°; C3-C4-C5-N6 -68°; C3-C4-C10-N11 59°; C4-C10-N11-O12 71°; C4 on C10 axial; N11 on C10 equatorial; C17 on C16 equatorial; O19 on C20 equatorial; O21 on C20 axial; hydrogen bond N11-H···O2 2.08 Å; hydrogen bond O12-H···N6 1.89 Å, 10.8
5: C1-O2-C3-C4 -175°; O2-C3-C4-C5 -134°; C3-C4-C5-N6 -89°; C3-C4-C10-N11 63°; C4-C10-N11-O12 -168°; hydrogen bond N11-H···N6 2.16 Å; hydrogen bond O12-H···O21 1.92 Å, 18.8